## Enthalpies of isomers, calculated (isolated molecules, 298.15 K)

### C12H13F (±2 kJ/mol)

isomer: enthalpy above the lowest of these (kJ/mol)
Cc1ccc([C@H]2CCC=C2F)cc1: 0.0
FC/C=C/c1cccc(C2CC2)c1: 95.5
Cc1ccc(C=C=CCCF)cc1: 104.4
C#CCC[C@H](F)Cc1ccccc1: 115.5

### C16H18BrN5OS (±1.4 kJ/mol)

C[C@H](/N=N/[C@@H]1Cc2ncccc2CS1)O[C@H](N)c1cncc(Br)c1: 0.0
C[C@H](/N=N/[C@H]1Cc2ncccc2CS1)O[C@H](N)c1cncc(Br)c1: 2.1
C[C@H](/N=N/[C@@H]1Cc2ncccc2CS1)O[C@@H](N)c1cncc(Br)c1: 3.1
C[C@H](/N=N/[C@H]1Cc2ncccc2CS1)O[C@@H](N)c1cncc(Br)c1: 8.5

### C8H16O2 (±1.9 kJ/mol)

CC(C)CCCCC(=O)O: 0.0
CC[C@H](C)CCOC(C)=O: 34.5
CC(=O)CCCCCCO: 91.4
CCO[C@H]1CCC[C@H]1CO: 120.5
CCOC1(OC)CCCC1: 130.6
CO[C@H]1CCCC[C@@H]1OC: 155.5
OCC(CO)CC1CCC1: 183.7
C=CC[C@H](CO)CCOC: 208.2

### C6H11NO (±0.8 kJ/mol)

CC/C=C/C=N/CO: 0.0
CC/C=C\C=N\CO: 8.3
CC/C=C\C=N/CO: 18.7